## Reaction thermochemistry (computed, isolated molecules, 298.15 K, ±0.02 eV)

reaction: type | heat of reaction (eV)
- CC(=O)C(F)CCl + hydrogen chloride, Cl ⇌ CC(=O)C(C)F + chlorine, ClCl: reverse of the chlorination of a saturated carbon | 1.134
- CC(O)C(C)F ⇌ CC(=O)C(C)F + hydrogen, [H][H]: reverse of the hydrogenation of the C=O bond | 0.742
- CC(F)C(C)(O)O ⇌ CC(=O)C(C)F + water, O: reverse of the hydration of the carbonyl group | 0.303
- COC(C)(O)C(C)F ⇌ CC(=O)C(C)F + methanol, CO: reverse of the addition of methanol to the carbonyl group | 0.446
- CC(=NO)C(C)F + water, O ⇌ CC(=O)C(C)F + hydroxylamine, NO: reverse of the oxime formation | 0.496
- CC(C)F + acetaldehyde, CC=O ⇌ CC(=O)C(C)F + methane, C: reverse of the exchange of groups with methane | -0.263
- CC(F)C(C)(O)C#N ⇌ CC(=O)C(C)F + hydrogen cyanide, C#N: reverse of the addition of hydrogen cyanide to the carbonyl group | 0.538
- CC(F)C(=O)CCl + hydrogen chloride, Cl ⇌ CC(=O)C(C)F + chlorine, ClCl: reverse of the chlorination of a saturated carbon | 1.024
- CC(=O)C(Cl)C(C)F + hydrogen chloride, Cl ⇌ CC(=O)CC(C)F + chlorine, ClCl: reverse of the chlorination of a saturated carbon | 1.160
- acetaldehyde, CC=O + CCC(C)F ⇌ CC(=O)CC(C)F + methane, C: reverse of the exchange of groups with methane | -0.385
- CN=C(C)CC(C)F + water, O ⇌ CC(=O)CC(C)F + methylamine, CN: reverse of the imine formation with methylamine | 0.014
- ethane, CC + CC(=O)CCF ⇌ CC(=O)CC(C)F + methane, C: reverse of the exchange of groups with methane | -0.333
- CC(CC(C)F)=NO + water, O ⇌ CC(=O)CC(C)F + hydroxylamine, NO: reverse of the oxime formation | 0.484
- CC(F)CC(C)(O)C#N ⇌ CC(=O)CC(C)F + hydrogen cyanide, C#N: reverse of the addition of hydrogen cyanide to the carbonyl group | 0.519
- CC(F)CC(=O)CCl + hydrogen chloride, Cl ⇌ CC(=O)CC(C)F + chlorine, ClCl: reverse of the chlorination of a saturated carbon | 1.065
- COC(C)(O)CC(C)F ⇌ CC(=O)CC(C)F + methanol, CO: reverse of the addition of methanol to the carbonyl group | 0.448
- CC(O)CC(F)C1CC1 ⇌ CC(=O)CC(F)C1CC1 + hydrogen, [H][H]: reverse of the hydrogenation of the C=O bond | 0.640
- CC(O)(C#N)CC(F)C1CC1 ⇌ CC(=O)CC(F)C1CC1 + hydrogen cyanide, C#N: reverse of the addition of hydrogen cyanide to the carbonyl group | 0.435
- CC(O)(O)CC(F)C1CC1 ⇌ CC(=O)CC(F)C1CC1 + water, O: reverse of the hydration of the carbonyl group | 0.250
- CN=C(C)CC(F)C1CC1 + water, O ⇌ CC(=O)CC(F)C1CC1 + methylamine, CN: reverse of the imine formation with methylamine | 0.010
- CC(CC(F)C1CC1)=NO + water, O ⇌ CC(=O)CC(F)C1CC1 + hydroxylamine, NO: reverse of the oxime formation | 0.501
- ethane, CC + O=CCC(F)C1CC1 ⇌ CC(=O)CC(F)C1CC1 + methane, C: reverse of the exchange of groups with methane | -0.452
- CC(=O)CC(F)C(C)C ⇌ CC(=O)CC(F)C1CC1 + hydrogen, [H][H]: reverse of the opening of the three-membered ring with hydrogen | 1.607
- CC(=O)CC(F)C1CC1Cl + hydrogen chloride, Cl ⇌ CC(=O)CC(F)C1CC1 + chlorine, ClCl: reverse of the chlorination of a saturated carbon | 1.219